Geometry and vibrations of COC(=O)/C=C(\O)CC(F)(F)F, C6H7F3O3, calculated (isolated molecules, Å, at the energy minimum)

19
COC(=O)/C=C(\O)CC(F)(F)F C6H7F3O3
C -0.43 3.24 1.93
O -0.85 1.94 1.49
C 0.09 1.23 0.87
O 1.23 1.65 0.69
C -0.37 -0.08 0.44
C 0.48 -0.91 -0.20
O 1.75 -0.61 -0.48
C 0.08 -2.27 -0.68
C -0.30 -2.29 -2.15
F -1.35 -1.49 -2.39
F 0.69 -1.90 -2.94
F -0.65 -3.53 -2.51
H -1.30 3.68 2.40
H -0.10 3.84 1.08
H 0.39 3.15 2.63
H -1.39 -0.37 0.64
H 1.90 0.30 -0.13
H 0.90 -2.96 -0.55
H -0.79 -2.62 -0.13

Frequencies (harmonic, cm-1): 18, 53, 79, 102, 148, 174, 182, 240, 278, 321, 352, 395, 427, 522, 542, 572, 605, 728, 752, 784, 820, 864, 881, 938, 955, 977, 1066, 1124, 1175, 1186, 1193, 1225, 1285, 1297, 1318, 1392, 1445, 1452, 1472, 1495, 1497, 1508, 1694, 1718, 3069, 3093, 3153, 3156, 3186, 3246, 3372
Zero-point energy: 85.1 kcal/mol
Entropy at 298.15 K (vibrations below 60 cm^-1 counted as 60): 452.7 J/(mol K)
Rotational constants (GHz): 2.338, 0.405, 0.379